# Calculated enthalpies of isomers (gas phase, 298.15 K)

## C7H7NOS (±1.9 kJ/mol)

isomer,ΔH relative to the lowest isomer listed (kJ/mol)
c1nc2c(o1)[C@H]1SCC[C@@H]21,178.7
C#Cc1nc(CCO)cs1,139.6
COc1ccnc2c1CS2,75.3
O=Cc1csc(C2CC2)n1,57.3
C=C(C(C)=O)c1nccs1,9.4
C=Cc1csc(C(C)=O)n1,0.0

## C13H16ClNO (±1.1 kJ/mol)

isomer,ΔH relative to the lowest isomer listed (kJ/mol)
C=C[C@H](CN)OC/C=C\c1ccc(Cl)cc1,8.1
C=C[C@H](CN)OC/C=C/c1ccc(Cl)cc1,0.0

## C7H15NO3S (±0.9 kJ/mol)

isomer,ΔH relative to the lowest isomer listed (kJ/mol)
CS(=O)(=O)O[C@H]1CCC[C@@H]1CN,2.6
CS(=O)(=O)O[C@H]1CCC[C@H]1CN,0.0

## C6H13BN4O6Si (±1.2 kJ/mol)

isomer,ΔH relative to the lowest isomer listed (kJ/mol)
COC(=O)C[Si@](C)(c1nnon1)[C@H](NO)B(O)O,7.6
COC(=O)C[Si@](C)(c1nnon1)[C@@H](NO)B(O)O,0.0